Bond dissociation enthalpies, calculated (isolated molecules, 298.15 K, some bonds left out, ±0.6 kcal/mol)

O=CCC(=O)Nc1cccc(CO)c1:

bond: radicals formed, bond dissociation enthalpy (kcal/mol)
C-C: formyl radical ([CH]=O) + [CH2]C(=O)Nc1cccc(CO)c1, 80.0
C-C: [CH2]C=O + O=[C]Nc1cccc(CO)c1, 80.8
C-O: [CH2]c1cccc(NC(=O)CC=O)c1 + hydroxyl radical ([OH]), 81.5
C-H: O=CCC(=O)Nc1cccc([CH]O)c1 + hydrogen atom ([H]), 83.9
C-N: O=[C]CC=O + [NH]c1cccc(CO)c1, 86.3
C-H: O=C[CH]C(=O)Nc1cccc(CO)c1 + hydrogen atom ([H]), 89.4
C-H: O=[C]CC(=O)Nc1cccc(CO)c1 + hydrogen atom ([H]), 90.5
N-H: O=CCC(=O)[N]c1cccc(CO)c1 + hydrogen atom ([H]), 99.1
C-C: O=CCC(=O)Nc1c[c]ccc1 + [CH2]O, 99.2
O-H: [O]Cc1cccc(NC(=O)CC=O)c1 + hydrogen atom ([H]), 104.7
C-N: [NH]C(=O)CC=O + OCc1c[c]ccc1, 112.6
C-H: O=CCC(=O)Nc1c[c]cc(CO)c1 + hydrogen atom ([H]), 112.7
C-H: O=CCC(=O)Nc1[c]c(CO)ccc1 + hydrogen atom ([H]), 113.2
C-H: O=CCC(=O)Nc1[c]ccc(CO)c1 + hydrogen atom ([H]), 113.7
C-H: O=CCC(=O)Nc1cc[c]c(CO)c1 + hydrogen atom ([H]), 114.0

O=Cc1cccc(NC(=O)CBr)c1:

C-Br: [CH2]C(=O)Nc1cccc(C=O)c1 + bromine atom ([Br]), 66.0
C-N: [NH]c1cccc(C=O)c1 + O=[C]CBr, 85.1
C-C: O=[C]Nc1cccc(C=O)c1 + [CH2]Br, 86.4
C-H: O=[C]c1cccc(NC(=O)CBr)c1 + hydrogen atom ([H]), 91.4
C-H: O=Cc1cccc(NC(=O)[CH]Br)c1 + hydrogen atom ([H]), 93.8
C-C: formyl radical ([CH]=O) + O=C(CBr)Nc1c[c]ccc1, 99.2
N-H: O=Cc1cccc([N]C(=O)CBr)c1 + hydrogen atom ([H]), 99.5
C-N: O=Cc1c[c]ccc1 + [NH]C(=O)CBr, 112.7
C-H: O=Cc1c[c]cc(NC(=O)CBr)c1 + hydrogen atom ([H]), 113.1
C-H: O=Cc1cc[c]c(NC(=O)CBr)c1 + hydrogen atom ([H]), 113.5
C-H: O=Cc1[c]ccc(NC(=O)CBr)c1 + hydrogen atom ([H]), 114.2
C-H: O=Cc1[c]c(NC(=O)CBr)ccc1 + hydrogen atom ([H]), 114.7

O=Cc1cccc(NC(=O)CC(=O)O)c1:

C-C: O=[C]Nc1cccc(C=O)c1 + [CH2]C(=O)O, 84.5
C-N: [NH]c1cccc(C=O)c1 + O=[C]CC(=O)O, 88.0
C-C: [CH2]C(=O)Nc1cccc(C=O)c1 + O=[C]O, 89.6
C-H: O=[C]c1cccc(NC(=O)CC(=O)O)c1 + hydrogen atom ([H]), 91.2
C-H: O=Cc1cccc(NC(=O)[CH]C(=O)O)c1 + hydrogen atom ([H]), 92.5
C-C: formyl radical ([CH]=O) + O=C(O)CC(=O)Nc1c[c]ccc1, 99.2
N-H: O=Cc1cccc([N]C(=O)CC(=O)O)c1 + hydrogen atom ([H]), 100.9
C-O: O=[C]CC(=O)Nc1cccc(C=O)c1 + hydroxyl radical ([OH]), 110.8
O-H: [O]C(=O)CC(=O)Nc1cccc(C=O)c1 + hydrogen atom ([H]), 112.6
C-H: O=Cc1c[c]cc(NC(=O)CC(=O)O)c1 + hydrogen atom ([H]), 113.0
C-H: O=Cc1cc[c]c(NC(=O)CC(=O)O)c1 + hydrogen atom ([H]), 113.3
C-N: O=Cc1c[c]ccc1 + [NH]C(=O)CC(=O)O, 113.3
C-H: O=Cc1[c]c(NC(=O)CC(=O)O)ccc1 + hydrogen atom ([H]), 113.9
C-H: O=Cc1[c]ccc(NC(=O)CC(=O)O)c1 + hydrogen atom ([H]), 114.1

O=Cc1cccc(NC(=O)CF)c1:

C-N: [NH]c1cccc(C=O)c1 + O=[C]CF, 87.9
C-C: O=[C]Nc1cccc(C=O)c1 + [CH2]F, 89.1
C-H: O=[C]c1cccc(NC(=O)CF)c1 + hydrogen atom ([H]), 91.4
C-H: O=Cc1cccc(NC(=O)[CH]F)c1 + hydrogen atom ([H]), 95.1
C-C: formyl radical ([CH]=O) + O=C(CF)Nc1c[c]ccc1, 99.2
N-H: O=Cc1cccc([N]C(=O)CF)c1 + hydrogen atom ([H]), 102.9
C-F: [CH2]C(=O)Nc1cccc(C=O)c1 + fluorine atom ([F]), 108.4
C-H: O=Cc1c[c]cc(NC(=O)CF)c1 + hydrogen atom ([H]), 113.1
C-H: O=Cc1cc[c]c(NC(=O)CF)c1 + hydrogen atom ([H]), 113.7
C-H: O=Cc1[c]ccc(NC(=O)CF)c1 + hydrogen atom ([H]), 114.2
C-H: O=Cc1[c]c(NC(=O)CF)ccc1 + hydrogen atom ([H]), 114.3
C-N: O=Cc1c[c]ccc1 + [NH]C(=O)CF, 114.7

O=Cc1cccc(NC(=O)CO)c1:

C-H: O=Cc1cccc(NC(=O)[CH]O)c1 + hydrogen atom ([H]), 84.2
C-C: O=[C]Nc1cccc(C=O)c1 + [CH2]O, 85.9
C-N: [NH]c1cccc(C=O)c1 + O=[C]CO, 86.6
C-H: O=[C]c1cccc(NC(=O)CO)c1 + hydrogen atom ([H]), 91.3
C-O: [CH2]C(=O)Nc1cccc(C=O)c1 + hydroxyl radical ([OH]), 91.7
N-H: O=Cc1cccc([N]C(=O)CO)c1 + hydrogen atom ([H]), 97.7
C-C: formyl radical ([CH]=O) + O=C(CO)Nc1c[c]ccc1, 99.4
O-H: [O]CC(=O)Nc1cccc(C=O)c1 + hydrogen atom ([H]), 105.3
C-N: O=Cc1c[c]ccc1 + [NH]C(=O)CO, 111.4
C-H: O=Cc1c[c]cc(NC(=O)CO)c1 + hydrogen atom ([H]), 113.0
C-H: O=Cc1cc[c]c(NC(=O)CO)c1 + hydrogen atom ([H]), 113.6
C-H: O=Cc1[c]ccc(NC(=O)CO)c1 + hydrogen atom ([H]), 114.1
C-H: O=Cc1[c]c(NC(=O)CO)ccc1 + hydrogen atom ([H]), 114.6

O=Cc1cccc(NC(=O)CS)c1:

C-S: [CH2]C(=O)Nc1cccc(C=O)c1 + sulfanyl radical ([SH]), 71.7
C-C: O=[C]Nc1cccc(C=O)c1 + [CH2]S, 82.1
C-N: [NH]c1cccc(C=O)c1 + O=[C]CS, 86.0
S-H: O=Cc1cccc(NC(=O)C[S])c1 + hydrogen atom ([H]), 87.0
C-H: O=Cc1cccc(NC(=O)[CH]S)c1 + hydrogen atom ([H]), 90.4
C-H: O=[C]c1cccc(NC(=O)CS)c1 + hydrogen atom ([H]), 91.3
N-H: O=Cc1cccc([N]C(=O)CS)c1 + hydrogen atom ([H]), 98.9
C-C: formyl radical ([CH]=O) + O=C(CS)Nc1c[c]ccc1, 99.3
C-N: O=Cc1c[c]ccc1 + [NH]C(=O)CS, 112.5
C-H: O=Cc1c[c]cc(NC(=O)CS)c1 + hydrogen atom ([H]), 113.0
C-H: O=Cc1cc[c]c(NC(=O)CS)c1 + hydrogen atom ([H]), 113.6
C-H: O=Cc1[c]ccc(NC(=O)CS)c1 + hydrogen atom ([H]), 114.1
C-H: O=Cc1[c]c(NC(=O)CS)ccc1 + hydrogen atom ([H]), 114.2

O=Cc1cccc(NC(=O)C[N+](=O)[O-])c1:

C-N: [CH2]C(=O)Nc1cccc(C=O)c1 + O=[N+][O-], 54.3
C-C: O=[C]Nc1cccc(C=O)c1 + [CH2][N+](=O)[O-], 84.9
C-N: [NH]c1cccc(C=O)c1 + O=[C]C[N+](=O)[O-], 87.1
C-H: O=[C]c1cccc(NC(=O)C[N+](=O)[O-])c1 + hydrogen atom ([H]), 91.3
C-H: O=Cc1cccc(NC(=O)[CH][N+](=O)[O-])c1 + hydrogen atom ([H]), 95.5
C-C: formyl radical ([CH]=O) + O=C(C[N+](=O)[O-])Nc1c[c]ccc1, 98.9
C-N: O=Cc1c[c]ccc1 + [NH]C(=O)C[N+](=O)[O-], 113.0
C-H: O=Cc1c[c]cc(NC(=O)C[N+](=O)[O-])c1 + hydrogen atom ([H]), 113.2
C-H: O=Cc1cc[c]c(NC(=O)C[N+](=O)[O-])c1 + hydrogen atom ([H]), 113.5
C-H: O=Cc1[c]c(NC(=O)C[N+](=O)[O-])ccc1 + hydrogen atom ([H]), 114.1
C-H: O=Cc1[c]ccc(NC(=O)C[N+](=O)[O-])c1 + hydrogen atom ([H]), 114.2

BrCNc1cccc(Br)c1:

C-Br: bromine atom ([Br]) + [CH2]Nc1cccc(Br)c1, 65.0
C-N: [CH2]Br + [NH]c1cccc(Br)c1, 76.9
C-Br: BrCNc1c[c]ccc1 + bromine atom ([Br]), 82.1
N-H: BrC[N]c1cccc(Br)c1 + hydrogen atom ([H]), 92.4
C-H: Br[CH]Nc1cccc(Br)c1 + hydrogen atom ([H]), 96.2
C-N: [NH]CBr + Brc1c[c]ccc1, 103.6
C-H: BrCNc1c[c]cc(Br)c1 + hydrogen atom ([H]), 112.8
C-H: BrCNc1[c]ccc(Br)c1 + hydrogen atom ([H]), 113.5
C-H: BrCNc1[c]c(Br)ccc1 + hydrogen atom ([H]), 114.1
C-H: BrCNc1cc[c]c(Br)c1 + hydrogen atom ([H]), 115.1